Reaction thermochemistry, computed (gas phase, 298.15 K, ±3 kJ/mol)

| reaction | type | heat of reaction (kJ/mol) |
| --- | --- | --- |
| O=CC(=O)c1ccc([N+](=O)[O-])cc1 + methanol (CO) = COC(O)(C=O)c1ccc([N+](=O)[O-])cc1 | addition of methanol to the carbonyl group | -57 |
| O=CC(=O)c1ccccc1 + hydrogen cyanide (C#N) = N#CC(O)(C=O)c1ccccc1 | addition of hydrogen cyanide to the carbonyl group | -51 |
| O=CC(=O)c1ccco1 + water (O) = O=C(c1ccco1)C(O)O | hydration of the carbonyl group | -42 |
| C#CCc1cc(=O)[nH]c(=O)[nH]1 + nitric acid (O[N+](=O)[O-]) = C#CCc1[nH]c(=O)[nH]c(=O)c1[N+](=O)[O-] + water (O) | nitration of the aromatic ring with nitric acid | -89 |
| CC(=O)Nc1cc(=O)[nH]c(=O)[nH]1 + nitric acid (O[N+](=O)[O-]) = CC(=O)Nc1[nH]c(=O)[nH]c(=O)c1[N+](=O)[O-] + water (O) | nitration of the aromatic ring with nitric acid | -108 |
| CC(=O)c1cc(=O)[nH]c(=O)[nH]1 + chlorine (ClCl) = O=C(CCl)c1cc(=O)[nH]c(=O)[nH]1 + hydrogen chloride (Cl) | chlorination of a saturated carbon | -93 |
| COC(=O)c1cc(=O)[nH]c(=O)[nH]1 + water (O) = methanol (CO) + O=C(O)c1cc(=O)[nH]c(=O)[nH]1 | hydrolysis of the C(=O)-O bond | 25 |
| COc1ccc(-c2cc(=O)[nH]c(=O)[nH]2)cc1 + nitric acid (O[N+](=O)[O-]) = COc1ccc(-c2cc(=O)[nH]c(=O)[nH]2)c([N+](=O)[O-])c1 + water (O) | nitration of the aromatic ring with nitric acid | -100 |
| CP(C)c1cc(=O)[nH]c(=O)[nH]1 + chlorine (ClCl) = CP(CCl)c1cc(=O)[nH]c(=O)[nH]1 + hydrogen chloride (Cl) | chlorination of a saturated carbon | -108 |
| CS(=O)(=O)c1cc(=O)[nH]c(=O)[nH]1 + chlorine (ClCl) = CS(=O)(=O)c1[nH]c(=O)[nH]c(=O)c1Cl + hydrogen chloride (Cl) | chlorination of the aromatic ring | -95 |
| CS(=O)c1cc(=O)[nH]c(=O)[nH]1 + chlorine (ClCl) = CS(=O)c1[nH]c(=O)[nH]c(=O)c1Cl + hydrogen chloride (Cl) | chlorination of the aromatic ring | -106 |
| CSc1cc(=O)[nH]c(=O)[nH]1 + nitric acid (O[N+](=O)[O-]) = CSc1[nH]c(=O)[nH]c(=O)c1[N+](=O)[O-] + water (O) | nitration of the aromatic ring with nitric acid | -73 |